**Computed bond dissociation enthalpy by substituent (isolated molecules, 298.15 K, ±0.02 eV)**

substituent: molecule, product, bond dissociation enthalpy (eV)
benzyl: CC(C)(C)COC(=O)C(O)Cc1ccccc1, CC(C)(C)[CH]OC(=O)C(O)Cc1ccccc1 + [H], 4.281
methylthio: CSC(O)C(=O)OCC(C)(C)C, CSC(O)C(=O)O[CH]C(C)(C)C + [H], 4.294
dimethylamino: CN(C)C(O)C(=O)OCC(C)(C)C, CN(C)C(O)C(=O)O[CH]C(C)(C)C + [H], 4.300
acetoxy: CC(=O)OC(O)C(=O)OCC(C)(C)C, CC(=O)OC(O)C(=O)O[CH]C(C)(C)C + [H], 4.303
isopropyl: CC(C)C(O)C(=O)OCC(C)(C)C, CC(C)C(O)C(=O)O[CH]C(C)(C)C + [H], 4.303
acetyl: CC(=O)C(O)C(=O)OCC(C)(C)C, CC(=O)C(O)C(=O)O[CH]C(C)(C)C + [H], 4.303
tert-butyl: CC(C)(C)COC(=O)C(O)C(C)(C)C, CC(C)(C)[CH]OC(=O)C(O)C(C)(C)C + [H], 4.304
methyl: CC(O)C(=O)OCC(C)(C)C, CC(O)C(=O)O[CH]C(C)(C)C + [H], 4.305
methoxy: COC(O)C(=O)OCC(C)(C)C, COC(O)C(=O)O[CH]C(C)(C)C + [H], 4.306
H: CC(C)(C)COC(=O)CO, CC(C)(C)[CH]OC(=O)CO + [H], 4.306
ethyl: CCC(O)C(=O)OCC(C)(C)C, CCC(O)C(=O)O[CH]C(C)(C)C + [H], 4.307
cyclopropyl: CC(C)(C)COC(=O)C(O)C1CC1, CC(C)(C)[CH]OC(=O)C(O)C1CC1 + [H], 4.307
amino: CC(C)(C)COC(=O)C(N)O, CC(C)(C)[CH]OC(=O)C(N)O + [H], 4.308
phenyl: CC(C)(C)COC(=O)C(O)c1ccccc1, CC(C)(C)[CH]OC(=O)C(O)c1ccccc1 + [H], 4.309
vinyl: C=CC(O)C(=O)OCC(C)(C)C, C=CC(O)C(=O)O[CH]C(C)(C)C + [H], 4.312
hydroxy: CC(C)(C)COC(=O)C(O)O, CC(C)(C)[CH]OC(=O)C(O)O + [H], 4.312
fluoro: CC(C)(C)COC(=O)C(O)F, CC(C)(C)[CH]OC(=O)C(O)F + [H], 4.315
aminomethyl: CC(C)(C)COC(=O)C(O)CN, CC(C)(C)[CH]OC(=O)C(O)CN + [H], 4.316
mercapto: CC(C)(C)COC(=O)C(O)S, CC(C)(C)[CH]OC(=O)C(O)S + [H], 4.317
formyl: CC(C)(C)COC(=O)C(O)C=O, CC(C)(C)[CH]OC(=O)C(O)C=O + [H], 4.319
ethynyl: C#CC(O)C(=O)OCC(C)(C)C, C#CC(O)C(=O)O[CH]C(C)(C)C + [H], 4.321
carbamoyl: CC(C)(C)COC(=O)C(O)C(N)=O, CC(C)(C)[CH]OC(=O)C(O)C(N)=O + [H], 4.321
bromo: CC(C)(C)COC(=O)C(O)Br, CC(C)(C)[CH]OC(=O)C(O)Br + [H], 4.322
chloro: CC(C)(C)COC(=O)C(O)Cl, CC(C)(C)[CH]OC(=O)C(O)Cl + [H], 4.323
hydroxymethyl: CC(C)(C)COC(=O)C(O)CO, CC(C)(C)[CH]OC(=O)C(O)CO + [H], 4.327
methoxycarbonyl: COC(=O)C(O)C(=O)OCC(C)(C)C, COC(=O)C(O)C(=O)O[CH]C(C)(C)C + [H], 4.327
cyano: CC(C)(C)COC(=O)C(O)C#N, CC(C)(C)[CH]OC(=O)C(O)C#N + [H], 4.328
carboxy: CC(C)(C)COC(=O)C(O)C(=O)O, CC(C)(C)[CH]OC(=O)C(O)C(=O)O + [H], 4.330
trifluoromethyl: CC(C)(C)COC(=O)C(O)C(F)(F)F, CC(C)(C)[CH]OC(=O)C(O)C(F)(F)F + [H], 4.330
methylsulfonyl: CC(C)(C)COC(=O)C(O)S(C)(=O)=O, CC(C)(C)[CH]OC(=O)C(O)S(C)(=O)=O + [H], 4.331
acetamido: CC(=O)NC(O)C(=O)OCC(C)(C)C, CC(=O)NC(O)C(=O)O[CH]C(C)(C)C + [H], 4.331
nitro: CC(C)(C)COC(=O)C(O)[N+](=O)[O-], CC(C)(C)[CH]OC(=O)C(O)[N+](=O)[O-] + [H], 4.340